## Computed geometry (gas phase, Å, at the energy minimum)

43
C15H27N
H 0.684 1.807 -0.319
C -0.894 -0.411 1.821
H 0.603 2.136 4.397
C -0.623 -0.883 3.245
C -1.108 2.435 0.668
H -1.492 0.848 4.168
H 2.366 -1.872 -2.176
H -0.499 3.505 2.334
H -0.702 -3.035 -4.017
C 1.176 -1.964 -3.960
H 0.890 -1.297 -4.780
H -0.376 -0.021 5.215
H 0.199 -3.225 -2.523
H 0.248 -1.257 -0.844
C 0.578 1.249 3.761
H 1.847 0.466 -1.588
H 1.754 -2.778 -4.399
H 0.320 -1.438 3.276
H 1.540 0.744 3.885
C -0.882 -1.373 -2.650
N -0.707 2.551 2.081
H -1.408 -1.571 3.564
C 0.453 1.678 2.306
H -0.989 3.374 0.123
C 1.225 -0.058 -2.315
H -1.770 -1.770 -2.153
H -1.237 -0.691 -3.432
H -1.858 0.105 1.804
H -2.163 2.152 0.603
C 0.197 0.536 1.319
H 2.917 -0.790 -3.442
H 0.948 0.674 -3.082
C -0.051 -0.573 -1.648
H -1.828 0.125 -0.668
C -0.219 1.331 0.073
H -1.173 1.243 -1.844
H -0.979 -1.264 1.144
H 1.117 -0.029 1.149
C -0.892 0.549 -1.043
C -0.542 0.310 4.189
C -0.084 -2.501 -3.293
C 2.023 -1.188 -2.959
H 1.391 2.171 2.008
SMILES: C1CCC(C[C@H]2CN[C@H]3CCCC[C@@H]23)CC1